**Calculated geometry (gas phase, Å, at the energy minimum)**

C#CC[Si](C)(C)[C@H]1CC[C@@H](C)[C@@H](C#N)C1, C13H21NSi:

Rotational constants (GHz): 0.753, 0.352, 0.341

36
C13H21NSi
C 2.410 1.363 1.796
N 1.690 1.600 -3.954
H -2.704 2.005 -0.452
C 0.541 -0.113 -1.170
H -1.551 2.231 -2.649
C -0.128 0.672 -2.308
H -0.757 -0.022 -2.874
H -0.157 -0.099 3.049
C 1.734 -2.638 0.623
H -0.682 -3.418 2.726
H -1.377 -3.574 1.115
C -2.071 1.206 -0.843
H 1.504 -3.264 -0.241
C -1.436 0.425 0.303
C 1.656 0.508 2.192
H 3.080 2.119 1.468
H 1.146 -0.912 -1.601
Si 0.233 -1.694 1.196
H 2.105 -3.289 1.415
H -2.720 0.534 -1.412
H -1.129 -1.392 -0.789
C 0.740 -0.543 2.612
H -0.910 3.719 -0.796
H 1.226 0.543 -0.630
C -1.064 -2.855 1.874
C 0.882 1.185 -3.238
H -1.951 -2.312 2.204
H 0.328 2.587 -0.262
H -0.863 1.107 0.938
H 2.540 -1.959 0.343
C -0.510 -0.687 -0.213
H 0.474 3.372 -1.833
H -2.223 0.000 0.932
C -0.233 2.933 -1.129
C -1.029 1.809 -1.787
H 1.205 -1.148 3.394

C#CC[Si](C)(C)[C@H]1CC[C@@H](OC)C1, C11H20OSi:

Rotational constants (GHz): 0.846, 0.621, 0.440

33
C11H20OSi
C 2.319 1.431 -1.705
C 0.738 -1.814 -0.222
C -0.928 0.581 0.726
H -1.916 -1.740 2.774
H 1.518 -1.128 0.119
H -3.282 -1.615 -0.061
H 0.590 -1.865 -3.942
H -0.288 3.197 1.429
C 0.054 1.096 1.806
H -1.372 2.002 -0.885
H -2.289 -2.948 -0.658
H 2.503 2.440 -2.087
H -0.157 -1.797 2.866
H -0.411 1.148 2.789
H 0.929 0.447 1.891
C 0.634 -1.846 -2.882
H -0.322 0.704 -1.419
H -1.941 0.872 1.020
H 1.420 2.830 1.734
H 0.993 -2.809 0.149
H 1.598 0.929 -2.354
C 0.671 2.206 -0.206
O 1.881 1.477 -0.364
C -1.016 -2.066 2.250
C 0.503 2.459 1.281
Si -0.912 -1.284 0.555
H 3.247 0.867 -1.719
C -2.322 -1.867 -0.516
C -0.551 1.355 -0.574
C 0.708 -1.835 -1.677
H -2.279 -1.404 -1.502
H -1.049 -3.154 2.177
H 0.729 3.128 -0.794

C#CC[Si](C)(C)c1cc(C#C)c(C#N)c(C(=O)NCC)c1, C17H18N2OSi:

Rotational constants (GHz): 0.403, 0.165, 0.126

39
C17H18N2OSi
H -2.905 0.007 -1.906
C 0.536 -0.078 2.376
C -0.139 0.179 -0.304
H -0.749 -3.557 -0.978
C 1.194 -0.350 4.912
C -3.378 -4.351 -2.660
H -3.937 0.071 -0.477
H 2.972 4.815 -0.845
H -2.431 -3.368 1.588
C 0.890 -0.226 3.751
H -4.183 -1.190 -1.693
H 2.333 3.898 -2.210
H 4.833 3.965 -2.275
N 2.186 2.972 -0.374
H -3.590 -2.051 1.798
C 2.918 3.826 -1.296
C 1.579 1.852 -0.815
H -3.896 -3.322 0.613
O 1.516 1.562 -2.001
C -0.510 -0.827 1.835
C -3.429 -0.602 -1.168
H -1.038 -1.505 2.491
C 2.306 1.569 2.155
H -4.144 -4.921 -3.125
C 1.240 0.822 1.553
C -1.462 -2.915 -1.501
C -2.480 -3.720 -2.158
H -0.894 -2.345 -2.240
H 4.239 2.313 -2.070
C -0.866 -0.712 0.491
H 2.303 3.130 0.610
H 1.467 -0.453 5.933
C -3.119 -2.704 1.063
C 4.309 3.291 -1.598
C 0.901 0.957 0.198
H 4.893 3.199 -0.684
Si -2.256 -1.728 -0.265
H -0.358 0.296 -1.358
N 3.151 2.202 2.633

C#CC[Si](C)(C)c1cccc(Oc2[nH]ncc2C(C)=O)n1, C15H17N3O2Si:

Rotational constants (GHz): 0.362, 0.249, 0.191

38
C15H17N3O2Si
H -0.413 4.408 0.305
C -1.797 0.622 0.100
H -1.687 2.497 -2.535
H -0.315 1.398 -2.713
C -1.381 -2.931 1.654
H 1.735 3.097 1.322
H -2.095 3.879 0.336
C -0.145 -3.656 -1.044
C 3.165 1.482 1.344
H 2.401 -2.930 -2.583
O 0.653 -1.735 1.994
C -0.017 -2.432 1.252
H -1.455 -0.268 -0.434
H 4.307 -0.352 1.199
C 0.461 -2.816 -0.076
C 1.643 -2.428 -0.692
N 1.335 0.159 -0.269
C 3.419 0.193 0.921
C 1.967 2.100 0.974
C -4.300 1.246 -0.552
H -1.086 -4.175 -0.973
C -1.073 3.582 0.573
Si -0.629 2.032 -0.358
O 2.701 -1.696 -0.291
H -1.416 -4.020 1.611
N 0.588 -3.786 -2.137
C -3.176 0.931 -0.243
H -1.602 -2.596 2.662
C 2.444 -0.406 0.127
H -1.010 3.430 1.651
C -0.670 2.291 -2.198
C 1.067 1.415 0.168
H -0.036 3.128 -2.493
H -1.704 0.411 1.168
H -2.136 -2.549 0.965
N 1.675 -3.015 -1.895
H -5.298 1.494 -0.813
H 3.879 1.997 1.971

C#CC[Si](C)(C)c1nc(NC)nc2nnncc12, C11H14N6Si:

Rotational constants (GHz): 0.541, 0.275, 0.194

32
C11H14N6Si
H -0.666 -2.367 1.374
C 1.725 1.349 -1.779
N 0.154 2.846 1.125
H 0.012 -0.901 -3.218
H -2.135 3.056 4.160
H 1.727 -3.243 -1.061
N 1.599 3.693 -0.464
H -1.697 3.982 2.710
C -1.210 -4.912 -0.532
H -1.602 -0.888 -2.508
H 2.474 -1.688 -1.434
N -1.288 1.932 2.650
H 1.830 0.444 -2.366
N -0.558 0.530 1.003
H -1.268 -5.911 -0.888
H -1.781 1.113 2.950
N 2.402 2.389 -2.218
H 2.208 -2.158 0.245
C -1.393 3.178 3.377
Si 0.081 -1.449 -0.790
C -1.167 -3.787 -0.098
C 1.785 -2.196 -0.760
C 0.154 0.318 -0.081
C -1.058 -2.408 0.356
N 2.318 3.559 -1.528
C -0.641 -1.403 -2.504
H -2.038 -1.929 0.376
H -0.438 3.453 3.821
H -0.804 -2.423 -2.855
C 0.880 2.629 0.015
C -0.527 1.797 1.556
C 0.921 1.395 -0.636

C#CC[Si](C)(C)c1nncs1, C7H10N2SSi:

Rotational constants (GHz): 1.767, 0.478, 0.448

21
C7H10N2SSi
H -1.528 4.803 0.546
H -0.248 -0.343 -2.650
C 0.845 -3.599 0.995
C -0.649 1.512 0.049
H 2.282 0.705 -1.188
H -1.361 -1.267 1.338
C 0.320 -2.526 1.160
H 1.291 -4.556 0.880
C -0.273 -1.201 1.274
N -2.375 2.899 0.405
Si 0.175 -0.158 -0.227
N -1.946 1.616 0.202
H 2.518 -0.862 -0.410
C -1.386 3.745 0.402
H -1.615 -0.944 -1.708
C -0.527 -0.917 -1.766
H 0.075 -0.706 2.183
S 0.154 3.040 0.151
H 2.395 0.596 0.571
C 2.013 0.100 -0.322
H -0.162 -1.937 -1.887